Calculated electron affinities of radicals (isolated molecules, 298.15 K, ±0.03 eV)

| radical | anion | electron affinity (eV) |
| --- | --- | --- |
| CO[CH]C(=O)Nc1cccc(NC(C)=O)c1 | CO[CH-]C(=O)Nc1cccc(NC(C)=O)c1 | 1.673 |
| CO[CH]C(=O)Nc1cccc(OC(C)=O)c1 | CO[CH-]C(=O)Nc1cccc(OC(C)=O)c1 | 1.694 |
| [CH2]C(=O)Nc1cccc(NC(=O)COC)c1 | [CH2-]C(=O)Nc1cccc(NC(=O)COC)c1 | 2.019 |
| [CH2]C(=O)Oc1cccc(NC(=O)COC)c1 | [CH2-]C(=O)Oc1cccc(NC(=O)COC)c1 | 2.335 |
| COCC(=O)Nc1cccc([N]C(C)=O)c1 | COCC(=O)Nc1cccc([N-]C(C)=O)c1 | 2.842 |
| COCC(=O)[N]c1cccc(OC(C)=O)c1 | COCC(=O)[N-]c1cccc(OC(C)=O)c1 | 2.994 |
| COCC(=O)[N]c1cccc(NC(C)=O)c1 | COCC(=O)[N-]c1cccc(NC(C)=O)c1 | 3.218 |